Conformers (calculated, gas phase, atoms numbered as in the SMILES, hydrogens last, ±0.004 eV)

N[C@@H]1CCC[C@@H](N[N+](=O)[O-])C1:

| conformer | shape | ΔE (eV) |
| --- | --- | --- |
| 1 | H12-N1-C2-C3 177°; C5-C6-N7-N8 -152°; C6-N7-N8-O9 -24°; N1 on C2 axial; N7 on C6 equatorial | 0.000 |
| 2 | H12-N1-C2-C3 -62°; C5-C6-N7-N8 -152°; C6-N7-N8-O9 158°; N1 on C2 equatorial; N7 on C6 axial | 0.031 |
| 3 | H12-N1-C2-C3 -65°; C5-C6-N7-N8 -87°; C6-N7-N8-O9 23°; N1 on C2 axial; N7 on C6 equatorial | 0.057 |
| 4 | H12-N1-C2-C3 59°; C5-C6-N7-N8 -151°; C6-N7-N8-O9 159°; N1 on C2 equatorial; N7 on C6 axial | 0.059 |
| 5 | H12-N1-C2-C3 -59°; C5-C6-N7-N8 -151°; C6-N7-N8-O9 159°; N1 on C2 axial; N7 on C6 equatorial | 0.103 |

C=CN(C)c1nnc2ncnnc2c1C(N)=O:

| conformer | shape | ΔE (eV) |
| --- | --- | --- |
| 1 | C1-C2-N3-C4 -4°; C2-N3-C5-N6 25°; C13-C14-C15-N16 35°; C14-C15-N16-H25 -20°; hydrogen bond N16-H···N12 2.01 Å | 0.000 |
| 2 | C1-C2-N3-C4 6°; C2-N3-C5-N6 -153°; C13-C14-C15-N16 35°; C14-C15-N16-H25 -21°; hydrogen bond N16-H···N12 2.02 Å | 0.038 |
| 3 | C1-C2-N3-C4 130°; C2-N3-C5-N6 151°; C13-C14-C15-N16 -40°; C14-C15-N16-H25 25°; hydrogen bond N16-H···N12 2.06 Å | 0.175 |
| 4 | C1-C2-N3-C4 -8°; C2-N3-C5-N6 151°; C13-C14-C15-N16 100°; C14-C15-N16-H25 -10° | 0.186 |

COC(=O)c1nc(CN)c[nH]1:

| conformer | shape | ΔE (eV) |
| --- | --- | --- |
| 1 | C1-O2-C3-O4 0°; O2-C3-C5-N6 0°; N6-C7-C8-N9 56°; C7-C8-N9-H17 59° | 0.000 |
| 2 | C1-O2-C3-O4 0°; O2-C3-C5-N6 0°; N6-C7-C8-N9 -162°; C7-C8-N9-H17 -171° | 0.010 |
| 3 | C1-O2-C3-O4 0°; O2-C3-C5-N6 0°; N6-C7-C8-N9 61°; C7-C8-N9-H17 -53° | 0.027 |
| 4 | C1-O2-C3-O4 0°; O2-C3-C5-N6 180°; N6-C7-C8-N9 58°; C7-C8-N9-H17 58° | 0.082 |
| 5 | C1-O2-C3-O4 0°; O2-C3-C5-N6 179°; N6-C7-C8-N9 162°; C7-C8-N9-H17 170° | 0.091 |

O=C(O)c1ccccc1B(O)O:

| conformer | shape | ΔE (eV) |
| --- | --- | --- |
| 1 | O1-C2-O3-H13 0°; O1-C2-C4-C5 167°; C8-C9-B10-O11 -171°; C9-B10-O11-H18 -2°; C9-B10-O12-H19 -179°; hydrogen bond O11-H···O1 1.68 Å | 0.000 |
| 2 | O1-C2-O3-H13 0°; O1-C2-C4-C5 -176°; C8-C9-B10-O11 84°; C9-B10-O11-H18 12°; C9-B10-O12-H19 178° | 0.132 |
| 3 | O1-C2-O3-H13 0°; O1-C2-C4-C5 178°; C8-C9-B10-O11 -83°; C9-B10-O11-H18 -10°; C9-B10-O12-H19 10° | 0.208 |
| 4 | O1-C2-O3-H13 0°; O1-C2-C4-C5 0°; C8-C9-B10-O11 86°; C9-B10-O11-H18 7°; C9-B10-O12-H19 -7° | 0.240 |
| 5 | O1-C2-O3-H13 175°; O1-C2-C4-C5 169°; C8-C9-B10-O11 92°; C9-B10-O11-H18 179°; C9-B10-O12-H19 179° | 0.483 |

CC(C)(C)[C@@H]1C[C@@H](c2ccccc2)OC1=O:

| conformer | shape | ΔE (eV) |
| --- | --- | --- |
| 1 | C1-C2-C5-C6 70°; C6-C7-C8-C9 113° | 0.000 |
| 2 | C1-C2-C5-C6 56°; C6-C7-C8-C9 97° | 0.045 |

FC(F)(F)Oc1ccnc(CCC[C@@]23CCC[C@@H]2CCCCO3)c1:

| conformer | shape | ΔE (eV) |
| --- | --- | --- |
| 1 | F1-C2-O5-C6 -63°; C2-O5-C6-C7 4°; N9-C10-C11-C12 -110°; C10-C11-C12-C13 61°; C11-C12-C13-C14 179° | 0.000 |
| 2 | F1-C2-O5-C6 60°; C2-O5-C6-C7 -178°; N9-C10-C11-C12 75°; C10-C11-C12-C13 -176°; C11-C12-C13-C14 -180° | 0.013 |
| 3 | F1-C2-O5-C6 59°; C2-O5-C6-C7 -176°; N9-C10-C11-C12 86°; C10-C11-C12-C13 -177°; C11-C12-C13-C14 172° | 0.084 |
| 4 | F1-C2-O5-C6 60°; C2-O5-C6-C7 2°; N9-C10-C11-C12 141°; C10-C11-C12-C13 -85°; C11-C12-C13-C14 71° | 0.084 |
| 5 | F1-C2-O5-C6 60°; C2-O5-C6-C7 -94°; N9-C10-C11-C12 84°; C10-C11-C12-C13 -177°; C11-C12-C13-C14 -59° | 0.089 |